# Calculated isomers (gas phase, 298.15 K)

## C9H13NO3 (±1 kJ/mol)

isomer: relative enthalpy (kJ/mol)
- C=C(C)[C@H]1COC(=O)[C@H]1NC(C)=O: 0.0
- C=C(C)[C@H]1COC(=O)[C@@H]1NC(C)=O: 1.2

## C13H16NO2P (±1.1 kJ/mol)

- Cc1ccc([C@H]2C(=O)NC(=O)[C@@H]2P(C)C)cc1: 0.0
- Cc1ccc([C@H]2C(=O)NC(=O)[C@H]2P(C)C)cc1: 6.2

## C12H19N5O (±1.2 kJ/mol)

- CC[C@H](CO[C@H]1CN[C@@H]2C[C@@H]21)Nc1cnncn1: 0.0
- CC[C@H](CO[C@H]1CN[C@H]2C[C@H]21)Nc1cnncn1: 5.5

## C8H10N2O2 (±2 kJ/mol)

- COc1cccc(NC(C)=O)n1: 0.0
- CC(=O)Oc1cccc(CN)n1: 24.4
- CC(=O)Oc1cnccc1CN: 46.1
- COc1ccncc1NC(C)=O: 52.3
- CC(=O)Oc1nc(C2CC2)c[nH]1: 95.4
- CC(=O)Oc1c[nH]c(C2CC2)n1: 96.4
- COC(=O)c1c[nH]c(C2CC2)n1: 98.6
- COC(=O)c1nc(C2CC2)c[nH]1: 107.3

## C13H15Cl (±1 kJ/mol)

- CC[C@H]1C[C@@H]1/C=C/c1ccc(Cl)cc1: 0.0
- CC[C@H]1C[C@H]1/C=C/c1ccc(Cl)cc1: 3.6
- CC[C@H]1C[C@@H]1/C=C\c1ccc(Cl)cc1: 6.7
- CC[C@H]1C[C@H]1/C=C\c1ccc(Cl)cc1: 8.8

## C17H16N4 (±4 kJ/mol)

- c1cncc(CNc2ccc3c4c(ncc3c2)NCC4)c1: 0.0
- CC(C)(C)c1ccnc2cccc(C#Cc3cn[nH]n3)c12: 236.8
- C(#C[C@H](Nc1ncc[nH]1)C1CC1)c1cccc2c[nH]cc12: 253.5

## C6H11O2P (±0.8 kJ/mol)

- CC(=O)/C=C/P(C)(C)=O: 0.0
- CC(=O)/C=C\P(C)(C)=O: 14.6

## C10H17NO3SSi (±3 kJ/mol)

- C[Si](C)(C)c1cccc(S(=O)(=O)NCO)c1: 0.0
- C#C[C@H]1CC[C@]1([Si](C)(C)C)S(=O)(=O)NC=O: 208.0